Reaction thermochemistry, computed (isolated molecules, 298.15 K, ±0.7 kcal/mol):

reaction                                                         type                               heat of reaction (kcal/mol)  Gibbs energy of reaction (kcal/mol)
CP(C)CC(=O)C=C(O)S(C)=O + water (O) = CP(C)CC(=O)C(O)C(O)S(C)=O  addition of water to the C=C bond  -0.4                         10.7
CP(C)CC(=O)C=C(O)S(C)=O + water (O) = CP(C)CC(=O)CC(O)(O)S(C)=O  addition of water to the C=C bond  -9.0                         2.5